**Geometry (calculated, isolated molecules, Å, at the energy minimum)**

20
C6H11NO2
C 0.1478 0.6798 -1.1194
H 1.9253 -1.0625 0.8604
H 2.9779 3.1353 -0.2440
H -0.6004 -0.0843 -1.2542
H 0.9224 -0.0840 1.9311
H 2.3773 2.2192 -1.6476
H 1.2482 3.1796 -0.6635
N -2.3562 -2.2584 -0.5966
C -1.2775 -1.0613 1.1896
H 0.1855 1.4928 -1.8260
H -1.4649 -2.7036 -0.7528
C -2.3779 -1.5079 0.5844
C 0.9833 -0.5203 0.9289
O -0.0439 -1.4628 0.7322
C 0.9826 0.5911 -0.0838
H -1.2974 -0.4178 2.0577
H -3.3463 -1.2341 0.9718
C 2.1463 2.5606 -0.6374
H -3.1073 -2.9239 -0.6675
O 1.9753 1.4623 0.2368
SMILES: C=C(CO/C=C\N)OC

25
C7H12BNO4
C -2.5265 2.7050 -1.0365
C 3.5524 -2.5402 1.5140
H -3.3420 2.7341 -1.7458
H 0.1665 1.1424 -1.4327
H 2.2687 -0.1898 -1.5641
C 1.6472 -0.1810 -0.6852
O -4.2311 0.3359 -1.2984
C 3.2409 -1.7133 0.2934
O -2.6308 -0.9455 -0.1525
H -4.6209 -0.5325 -1.4207
B -3.0617 0.2629 -0.6069
H 4.6232 -2.5083 1.6904
C -2.2475 1.5850 -0.3594
O -0.2598 0.4623 0.5121
H -0.5680 2.5096 0.6321
O 3.9421 -1.7180 -0.6985
H 3.0225 -2.2026 2.4021
N 2.0894 -0.9741 0.3693
H -1.9575 3.6168 -0.8919
H -1.7511 -0.8763 0.2345
H 3.2741 -3.5733 1.3113
C 0.5232 0.5310 -0.6176
H 1.5480 -0.9796 1.2153
H -1.5547 1.4658 1.6693
C -1.1466 1.5838 0.6664
SMILES: C=C(CO/C=C\NC(C)=O)B(O)O

27
C9H13NO4
O -0.7194 -0.5878 -1.8151
C 0.3804 0.6954 -3.4817
H 0.5869 -1.9576 2.1209
H -1.9051 -1.0594 0.6091
H -0.4568 2.4209 1.9349
H 0.4865 2.3810 3.4313
H 1.5510 -1.9745 -2.1723
C -0.1424 0.4570 2.7703
H -2.9362 0.3628 0.3741
H 1.6266 -2.6208 -0.0402
C 0.8856 -1.2327 1.3824
H -2.9623 -0.9875 -0.8002
O 1.8948 -0.6275 -0.6448
H -0.5499 1.1559 -3.7756
C -1.2307 0.2649 -0.8807
H 2.5168 -0.5406 -2.5811
N 0.6458 0.0978 1.7088
O -0.8047 1.3696 -0.6850
H 1.2853 0.9707 -4.0006
C 1.6552 -0.8970 -2.0213
O -0.6031 -0.3629 3.5429
C 1.4482 -1.5883 0.2272
C -2.3458 -0.3926 -0.1326
C 0.4294 -0.1881 -2.4951
C -0.3614 1.9409 2.9075
H 0.8831 0.7936 1.0208
H -1.2576 2.1067 3.4960
SMILES: C=C(CO/C=C\NC(C)=O)OC(C)=O

32
C14H14N2O2
H -2.4308 -3.0688 -0.2392
C 1.7433 2.1549 -1.9383
H 2.2805 1.2260 -1.7588
C 1.9571 0.8654 1.4391
C 0.6828 1.3098 1.7937
N 3.9764 2.4869 1.5479
H 0.4586 -0.0359 -1.5794
C 3.0748 1.7605 1.5082
H -0.7054 -3.4259 -0.0897
H -1.3907 0.8021 1.9294
C -1.5443 0.3628 -1.8448
H 2.0930 2.6011 -2.8663
O -0.5098 2.8864 -2.2664
C -1.3966 -1.7617 1.0995
H -3.0430 -1.1111 -1.5633
H -3.2467 -2.4327 1.8520
H 0.5432 2.3285 2.1252
N -0.1932 0.6866 -1.8332
C 2.1416 -0.4437 0.9880
C -1.9905 -0.8611 -1.5634
C -2.3821 -1.8006 2.0009
C 0.2510 1.9683 -2.0301
C -0.3978 0.4466 1.6933
H -2.2091 1.1677 -2.1109
C -1.4384 -2.6215 -0.1366
H 1.9603 2.8537 -1.1327
C 1.0524 -1.2944 0.8851
C -0.2297 -0.8647 1.2438
H 1.2026 -2.3015 0.5224
H 3.1315 -0.7812 0.7164
O -1.1034 -1.8805 -1.3048
H -2.3376 -1.2219 2.9127
SMILES: C=C(CO/C=C\NC(C)=O)c1ccc(C#N)cc1

35
C14H17NO3
C -2.7863 -1.4558 1.2309
H 2.8588 1.9305 -1.9683
H 2.5552 -1.2452 -0.1534
O 1.8973 0.2914 -2.8064
H -2.9738 -2.3520 0.6406
H 0.6122 -1.8468 -2.4427
H 3.9252 -1.0426 0.9584
H -1.4126 -2.1405 -1.0617
C -0.9688 -1.1582 -1.1536
H 3.3935 1.3864 -3.5741
H -1.9051 -0.3517 3.4548
O 2.5711 0.9311 2.3056
C 0.0554 -0.1660 2.6674
H 0.3992 0.5870 3.3566
C -2.7390 -0.2250 0.3643
C -3.7220 0.6799 0.4153
C 3.0783 -0.5427 0.4913
H 1.8659 2.2789 -3.4047
C -0.9340 1.1760 -0.6300
C 0.2161 1.3454 -1.3983
H 0.6805 -1.2469 1.0314
O -1.5412 -1.6966 1.8806
C 2.5310 1.5508 -2.9378
C 0.7702 0.2485 -2.0504
C 2.2046 0.0236 1.5817
H 0.6724 2.3212 -1.4573
H -3.5868 -1.3577 1.9694
H -3.7297 1.5415 -0.2371
N 0.9853 -0.5790 1.7198
C -1.5494 -0.0643 -0.4973
C -1.1731 -0.6800 2.7286
H 3.4651 0.2772 -0.1089
C 0.1684 -1.0069 -1.9268
H -4.5479 0.5649 1.1039
H -1.3359 2.0235 -0.0918
SMILES: C=C(CO/C=C\NC(C)=O)c1ccc(OC)cc1

21
C7H10O4
H -2.4124 -2.3888 -0.8466
H 1.4597 2.4658 1.9148
H 2.2795 -1.6732 -2.2516
H 3.0479 0.0015 -1.9971
C 1.3302 -0.4113 -0.8640
H -3.6579 -1.2953 1.0319
H -1.5246 0.5324 0.7688
H -0.3018 2.2879 2.1655
H 0.3312 3.1445 0.7289
O -0.9975 -0.8160 -0.9179
C 0.2445 -1.3669 -0.4843
C 0.4957 2.3334 1.4325
O -2.3595 0.2794 1.1903
O 2.1704 1.8013 -0.4999
C -2.0996 -1.4601 -0.3910
H 0.2167 -1.5140 0.5982
H 0.4170 -2.3333 -0.9644
C 1.3847 0.9337 -0.2204
C 2.2738 -0.7123 -1.7576
C -2.7545 -0.8801 0.6150
O 0.4565 1.0713 0.7488
SMILES: C=C(CO/C=C\O)C(=O)OC